**Calculated bond strengths (gas phase, 298.15 K, machine-learned potential, ±2 kJ/mol)**

**O=C(C=CC(O)S)Cc1ccccc1**

bond	radicals formed	bond dissociation enthalpy (kJ/mol)
C-H	O=C(C=CC(O)S)Cc1cc[c]cc1 + [H]	472.5
C-H	O=C(C=CC(O)S)Cc1[c]cccc1 + [H]	471.6
C-H	O=C(C=CC(O)S)Cc1c[c]ccc1 + [H]	471.2
C-H	O=C([C]=CC(O)S)Cc1ccccc1 + [H]	456.1
C-H	O=C(C=[C]C(O)S)Cc1ccccc1 + [H]	451.3
O-H	[O]C(S)C=CC(=O)Cc1ccccc1 + [H]	436.2
C-C	O=[C]Cc1ccccc1 + [CH]=CC(O)S	409.4
C-C	[CH2]C(=O)C=CC(O)S + [c]1ccccc1	403.7
C-C	[CH]=CC(=O)Cc1ccccc1 + O[CH]S	400.5
S-H	O=C(C=CC(O)[S])Cc1ccccc1 + [H]	369.6
C-H	O=C([CH]c1ccccc1)C=CC(O)S + [H]	354.9
C-H	O=C(C=C[C](O)S)Cc1ccccc1 + [H]	318.6
C-O	O=C(C=C[CH]S)Cc1ccccc1 + [OH]	314.5
C-C	O=[C]C=CC(O)S + [CH2]c1ccccc1	299.9
C-S	O=C(C=C[CH]O)Cc1ccccc1 + [SH]	223.8

**O=C(C=CC(O)[N+](=O)[O-])CO**

bond	radicals formed	bond dissociation enthalpy (kJ/mol)
O-H	[O]C(C=CC(=O)CO)[N+](=O)[O-] + [H]	465.0
C-H	O=C(C=[C]C(O)[N+](=O)[O-])CO + [H]	460.7
C-H	O=C([C]=CC(O)[N+](=O)[O-])CO + [H]	459.3
O-H	[O]CC(=O)C=CC(O)[N+](=O)[O-] + [H]	454.3
C-C	O=[C]CO + [CH]=CC(O)[N+](=O)[O-]	412.5
C-O	[CH2]C(=O)C=CC(O)[N+](=O)[O-] + [OH]	373.3
C-C	[CH]=CC(=O)CO + O=[N+]([O-])[CH]O	368.6
C-C	O=[C]C=CC(O)[N+](=O)[O-] + [CH2]O	347.6
C-O	O=C(C=C[CH][N+](=O)[O-])CO + [OH]	340.6
C-H	O=C([CH]O)C=CC(O)[N+](=O)[O-] + [H]	330.9
C-H	O=C(C=C[C](O)[N+](=O)[O-])CO + [H]	310.8
C-N	O=C(C=C[CH]O)CO + O=[N+][O-]	130.0

**O=C(C=CC(O)c1ccc(Cl)cc1)C1CCC1**

bond	radicals formed	bond dissociation enthalpy (kJ/mol)
C-H	O=C(C=CC(O)c1c[c]c(Cl)cc1)C1CCC1 + [H]	478.7
C-H	O=C(C=CC(O)c1[c]cc(Cl)cc1)C1CCC1 + [H]	470.3
O-H	[O]C(C=CC(=O)C1CCC1)c1ccc(Cl)cc1 + [H]	449.4
C-H	O=C([C]=CC(O)c1ccc(Cl)cc1)C1CCC1 + [H]	448.9
C-H	O=C(C=[C]C(O)c1ccc(Cl)cc1)C1CCC1 + [H]	447.3
C-H	O=C(C=CC(O)c1ccc(Cl)cc1)C1C[CH]C1 + [H]	419.5
C-H	O=C(C=CC(O)c1ccc(Cl)cc1)C1[CH]CC1 + [H]	419.3
C-Cl	O=C(C=CC(O)c1cc[c]cc1)C1CCC1 + [Cl]	407.1
C-C	O=[C]C1CCC1 + [CH]=CC(O)c1ccc(Cl)cc1	404.3
C-H	O=C(C=CC(O)c1ccc(Cl)cc1)[C]1CCC1 + [H]	377.0
C-C	[CH]=CC(=O)C1CCC1 + O[CH]c1ccc(Cl)cc1	357.7
C-C	O=[C]C=CC(O)c1ccc(Cl)cc1 + [CH]1CCC1	355.4
C-O	O=C(C=C[CH]c1ccc(Cl)cc1)C1CCC1 + [OH]	310.5
C-C	O=C(C=C[CH]O)C1CCC1 + Clc1cc[c]cc1	299.5
C-H	O=C(C=C[C](O)c1ccc(Cl)cc1)C1CCC1 + [H]	261.3

**O=C(C=CC(O)c1ccc([N+](=O)[O-])cc1)CCl**

bond	radicals formed	bond dissociation enthalpy (kJ/mol)
C-H	O=C(C=CC(O)c1c[c]c([N+](=O)[O-])cc1)CCl + [H]	482.5
C-H	O=C(C=CC(O)c1[c]cc([N+](=O)[O-])cc1)CCl + [H]	475.3
O-H	[O]C(C=CC(=O)CCl)c1ccc([N+](=O)[O-])cc1 + [H]	455.8
C-H	O=C([C]=CC(O)c1ccc([N+](=O)[O-])cc1)CCl + [H]	454.1
C-H	O=C(C=[C]C(O)c1ccc([N+](=O)[O-])cc1)CCl + [H]	451.3
C-C	O=[C]CCl + [CH]=CC(O)c1ccc([N+](=O)[O-])cc1	401.4
C-H	O=C([CH]Cl)C=CC(O)c1ccc([N+](=O)[O-])cc1 + [H]	375.0
C-C	[CH]=CC(=O)CCl + O=[N+]([O-])c1ccc([CH]O)cc1	352.3
C-C	O=[C]C=CC(O)c1ccc([N+](=O)[O-])cc1 + [CH2]Cl	334.1
C-Cl	[CH2]C(=O)C=CC(O)c1ccc([N+](=O)[O-])cc1 + [Cl]	312.7
C-O	O=C(C=C[CH]c1ccc([N+](=O)[O-])cc1)CCl + [OH]	306.5
C-N	O=C(C=CC(O)c1cc[c]cc1)CCl + O=[N+][O-]	306.1
C-C	O=C(C=C[CH]O)CCl + O=[N+]([O-])c1cc[c]cc1	298.0
C-H	O=C(C=C[C](O)c1ccc([N+](=O)[O-])cc1)CCl + [H]	263.0

**O=C(C=CC(O)c1ccccc1)CF**

bond	radicals formed	bond dissociation enthalpy (kJ/mol)
C-H	O=C(C=CC(O)c1cc[c]cc1)CF + [H]	472.7
C-H	O=C(C=CC(O)c1[c]cccc1)CF + [H]	472.1
C-H	O=C(C=CC(O)c1c[c]ccc1)CF + [H]	471.6
C-H	O=C([C]=CC(O)c1ccccc1)CF + [H]	456.4
C-H	O=C(C=[C]C(O)c1ccccc1)CF + [H]	451.5
O-H	[O]C(C=CC(=O)CF)c1ccccc1 + [H]	449.1
C-F	[CH2]C(=O)C=CC(O)c1ccccc1 + [F]	432.9
C-C	O=[C]CF + [CH]=CC(O)c1ccccc1	410.4
C-H	O=C([CH]F)C=CC(O)c1ccccc1 + [H]	377.8
C-C	[CH]=CC(=O)CF + O[CH]c1ccccc1	365.9
C-C	O=[C]C=CC(O)c1ccccc1 + [CH2]F	345.3
C-C	O=C(C=C[CH]O)CF + [c]1ccccc1	330.3
C-O	O=C(C=C[CH]c1ccccc1)CF + [OH]	305.5
C-H	O=C(C=C[C](O)c1ccccc1)CF + [H]	259.2

**O=C(C=CC(O)c1cccs1)C(F)(F)F**

bond	radicals formed	bond dissociation enthalpy (kJ/mol)
C-H	O=C(C=CC(O)c1cc[c]s1)C(F)(F)F + [H]	492.4
C-F	O=C(C=CC(O)c1cccs1)[C](F)F + [F]	488.9
C-H	O=C(C=CC(O)c1c[c]cs1)C(F)(F)F + [H]	484.6
C-H	O=C(C=CC(O)c1[c]ccs1)C(F)(F)F + [H]	484.0
C-H	O=C(C=[C]C(O)c1cccs1)C(F)(F)F + [H]	464.9
C-H	O=C([C]=CC(O)c1cccs1)C(F)(F)F + [H]	461.5
O-H	[O]C(C=CC(=O)C(F)(F)F)c1cccs1 + [H]	452.0
C-C	O=[C]C(F)(F)F + [CH]=CC(O)c1cccs1	427.0
C-C	[CH]=CC(=O)C(F)(F)F + O[CH]c1cccs1	363.0
C-C	O=[C]C=CC(O)c1cccs1 + F[C](F)F	353.6
C-C	O=C(C=C[CH]O)C(F)(F)F + [c]1cccs1	318.7
C-O	O=C(C=C[CH]c1cccs1)C(F)(F)F + [OH]	283.5
C-H	O=C(C=C[C](O)c1cccs1)C(F)(F)F + [H]	255.0